Calculated positions (bohr) and forces (hartree/bohr, ±0.00018), distorted molecules. Atoms in the order of the SMILES, hydrogens last

# N#CC[C@H]1CCC=C[C@H]1C=O

Energy above the relaxed shape: 0.1575 hartree

atom x y z Fx Fy Fz
N1 6.279 1.377 -3.589 0.2562 -0.0955 -0.1236
C2 4.538 1.977 -2.800 -0.2866 0.1247 0.1567
C3 2.228 3.127 -1.128 0.0795 -0.0666 -0.0334
C4 1.043 0.847 0.191 0.0708 0.0263 0.0639
C5 -1.202 2.002 1.639 -0.0107 -0.1295 -0.0231
C6 -1.879 -0.152 3.522 -0.1451 0.0361 -0.0314
C7 -2.207 -2.661 2.392 -0.0528 -0.0277 0.1374
C8 -1.115 -3.364 0.456 0.0937 -0.0638 -0.1759
C9 0.615 -1.557 -1.346 -0.0931 0.0617 0.0820
C10 -0.963 -0.915 -3.478 -0.0349 0.0067 -0.0917
O11 -1.967 1.022 -4.390 0.0259 -0.0266 0.0465
H12 3.088 4.596 0.029 -0.0085 -0.0042 0.0009
H13 0.976 3.665 -2.497 -0.0331 0.0307 -0.0305
H14 2.614 0.231 1.723 -0.0359 0.0132 -0.0269
H15 -0.975 3.562 2.620 0.0320 0.0773 0.0461
H16 -2.679 2.433 0.364 -0.0199 -0.0042 -0.0159
H17 -0.956 -0.018 5.152 0.0530 -0.0036 0.0629
H18 -4.094 0.210 4.449 0.0545 -0.0007 -0.0268
H19 -3.125 -4.414 3.554 0.0156 0.0527 -0.0233
H20 -1.111 -5.362 -0.412 -0.0077 0.0324 0.0215
H21 2.184 -2.437 -1.984 0.0527 -0.0293 -0.0150
H22 -1.117 -2.538 -4.759 -0.0055 -0.0097 -0.0005

# CC[C@H](C=O)/C=C\c1ccc(OC)cc1

Energy above the relaxed shape: 0.0681 hartree

atom x y z Fx Fy Fz
C1 7.350 -3.693 1.805 -0.0931 0.0071 -0.0299
C2 6.377 -2.118 -0.640 0.0634 -0.0693 0.0365
C3 3.742 -2.216 -1.026 -0.0941 -0.0543 -0.0148
C4 2.775 -5.033 -1.627 0.0501 -0.0103 -0.0086
O5 1.307 -6.338 -0.503 -0.0138 0.0106 0.0078
C6 2.851 -0.942 -3.351 -0.0259 0.0532 0.0082
C7 0.873 0.698 -3.603 -0.0170 -0.0384 0.0603
C8 -1.290 1.134 -1.693 0.0372 0.0239 -0.0464
C9 -2.218 -0.762 -0.120 -0.0275 0.0789 0.0077
C10 -4.086 -0.100 1.561 -0.0274 -0.0124 0.0295
C11 -5.171 2.382 1.705 0.0333 -0.0453 -0.0205
O12 -7.027 2.623 3.395 -0.0034 0.0052 0.0058
C13 -8.133 5.047 3.544 0.0324 0.0087 -0.0698
C14 -4.279 4.172 -0.002 0.0184 -0.0377 -0.0032
C15 -2.341 3.615 -1.752 -0.0136 -0.0430 0.0374
H16 6.336 -2.922 3.438 0.0002 -0.0047 -0.0013
H17 6.958 -5.726 1.684 -0.0022 0.0065 -0.0026
H18 9.187 -3.450 2.124 0.0772 0.0118 0.0076
H19 6.923 -0.295 -0.340 0.0185 0.0526 0.0040
H20 7.344 -2.868 -2.260 0.0089 -0.0008 -0.0108
H21 2.700 -1.657 0.627 -0.0074 0.0063 0.0067
H22 3.895 -6.031 -3.245 -0.0127 0.0214 0.0132
H23 4.164 -0.834 -4.830 0.0181 -0.0065 -0.0228
H24 0.597 1.722 -5.247 0.0018 0.0166 -0.0335
H25 -1.630 -2.559 -0.169 0.0254 -0.0630 -0.0041
H26 -4.851 -1.641 2.850 0.0081 0.0258 -0.0169
H27 -9.382 4.896 4.991 -0.0447 0.0012 0.0359
H28 -8.977 5.521 1.566 0.0074 -0.0031 0.0391
H29 -6.686 6.446 4.033 -0.0029 0.0006 -0.0032
H30 -5.156 5.874 -0.045 -0.0203 0.0528 -0.0026
H31 -1.699 5.044 -3.011 0.0056 0.0056 -0.0086

# CS(=O)(=O)[C@H]1CC[C@H](B(O)O)C1

Energy above the relaxed shape: 0.0522 hartree

atom x y z Fx Fy Fz
C1 3.843 3.015 4.693 -0.0005 0.0070 0.0022
S2 0.705 2.586 3.626 -0.0549 0.1109 0.0036
O3 -0.358 0.488 4.983 -0.0046 -0.0006 0.0034
O4 -0.779 5.481 3.733 0.0653 -0.1223 -0.0060
C5 1.062 1.708 0.402 -0.0028 0.0049 -0.0054
C6 2.573 -0.759 0.073 0.0009 -0.0003 0.0021
C7 1.047 -2.285 -1.853 -0.0009 0.0006 -0.0001
C8 -1.709 -1.654 -1.170 0.0007 0.0001 0.0005
B9 -3.628 -2.543 -3.252 -0.0006 -0.0004 -0.0005
O10 -3.907 -1.063 -5.355 0.0002 -0.0001 0.0001
O11 -4.862 -4.785 -2.909 0.0002 0.0003 -0.0002
C12 -1.585 1.209 -0.744 -0.0014 0.0002 -0.0002
H13 4.720 4.524 3.614 -0.0004 0.0004 0.0000
H14 3.688 3.546 6.672 -0.0001 0.0004 -0.0004
H15 4.879 1.253 4.510 -0.0018 -0.0015 -0.0012
H16 1.977 3.324 -0.488 -0.0006 0.0002 0.0007
H17 2.609 -1.791 1.857 0.0001 -0.0006 0.0002
H18 4.513 -0.406 -0.513 -0.0002 0.0002 0.0003
H19 1.465 -4.297 -1.765 0.0003 -0.0001 0.0002
H20 1.459 -1.627 -3.766 0.0001 0.0001 0.0000
H21 -2.140 -2.579 0.625 -0.0001 -0.0002 -0.0002
H22 -5.041 -1.702 -6.613 0.0001 0.0001 0.0001
H23 -5.960 -5.281 -4.261 0.0001 0.0000 0.0003
H24 -1.720 2.203 -2.542 0.0003 0.0000 0.0005
H25 -3.098 1.910 0.463 0.0006 0.0005 -0.0001

# CC(=O)O[C@H]1C(=O)N[C@@H]1S

Energy above the relaxed shape: 0.3582 hartree

atom x y z Fx Fy Fz
C1 4.166 0.186 -3.186 0.2061 0.0683 -0.1167
C2 2.091 -0.771 -1.962 0.2150 0.1078 -0.0707
O3 0.474 -1.647 -2.801 -0.2996 -0.1982 -0.1720
O4 2.237 0.127 0.025 -0.0589 0.0559 0.3111
C5 -0.201 -0.919 1.312 0.0595 0.1530 0.0469
C6 -0.845 1.071 4.070 0.5363 -0.2030 0.2396
O7 0.604 1.096 6.034 -0.0705 0.0175 -0.0657
N8 -2.640 1.655 3.267 -0.4810 0.1565 -0.1439
C9 -2.547 0.370 0.683 0.0068 0.0794 -0.0009
S10 -4.966 -1.544 0.327 -0.0968 -0.0435 0.0339
H11 4.527 -0.326 -5.240 -0.0101 -0.0086 0.0274
H12 4.853 2.419 -3.475 -0.0460 -0.0464 0.0201
H13 6.077 -0.188 -2.109 -0.0367 -0.0080 -0.0198
H14 -0.058 -2.738 1.694 0.0007 -0.0810 0.0092
H15 -4.191 2.608 4.394 0.0422 -0.0224 -0.0386
H16 -2.705 2.128 -0.409 0.0191 -0.0171 -0.0205
H17 -4.564 -2.360 -1.891 0.0140 -0.0101 -0.0392

# C=CC/N=C(\COc1ccccc1)OC

Energy above the relaxed shape: 0.3532 hartree

atom x y z Fx Fy Fz
C1 -0.833 -4.464 0.752 -0.0666 0.0301 -0.0964
C2 0.336 -4.177 2.854 0.0382 -0.0414 0.0390
C3 0.045 -1.857 4.363 0.0970 -0.0882 0.1237
N4 -1.736 -0.328 3.787 -0.0979 0.1969 -0.1091
C5 -1.169 2.008 2.577 -0.0115 -0.1128 0.0919
C6 1.426 2.884 2.495 -0.0732 0.0129 -0.2445
O7 2.764 1.052 0.826 0.0721 -0.0005 0.2082
C8 2.597 0.749 -1.423 -0.0757 0.0150 -0.1284
C9 3.844 -0.938 -2.920 0.1036 -0.0458 0.0805
C10 3.302 -1.407 -5.333 0.0964 -0.1063 -0.0390
C11 1.387 -0.420 -6.649 -0.0158 -0.0217 -0.0773
C12 0.018 1.283 -5.351 -0.0221 0.0584 0.0280
C13 0.667 1.924 -2.568 0.0139 -0.0593 -0.1789
O14 -2.956 3.731 2.134 0.2851 0.0591 -0.0761
C15 -4.981 3.180 2.777 -0.3904 -0.0936 -0.0044
H16 -2.169 -2.831 -0.107 0.0343 -0.0366 0.0257
H17 -0.757 -6.028 -0.607 0.0054 0.0009 0.0160
H18 1.495 -5.874 3.595 -0.0157 0.0372 -0.0073
H19 -0.722 -2.596 6.432 0.0250 0.0077 -0.0391
H20 1.976 -1.063 4.851 -0.0140 -0.0061 -0.0087
H21 2.429 2.912 3.924 0.0913 0.0085 0.1441
H22 1.389 4.621 1.166 0.0062 -0.0129 0.0366
H23 5.591 -1.940 -1.675 -0.0474 0.0213 -0.0452
H24 4.720 -3.119 -6.433 -0.0448 0.0557 0.0357
H25 1.215 -1.258 -8.760 -0.0075 0.0335 0.0524
H26 -1.406 2.439 -6.533 0.0160 -0.0186 0.0337
H27 -0.714 2.933 -1.998 -0.0831 0.0762 0.0594
H28 -6.561 4.496 1.905 0.0338 -0.0111 0.0234
H29 -5.543 2.750 4.633 0.0091 0.0013 0.0351
H30 -6.051 1.192 1.741 0.0383 0.0401 0.0207

# CC(=O)CC(=O)C[C@H](O)c1ccc(F)cc1

Energy above the relaxed shape: 0.0989 hartree

atom x y z Fx Fy Fz
C1 -6.460 4.988 2.902 -0.0061 0.0495 0.0738
C2 -5.797 2.960 1.353 0.0071 -0.1171 -0.0256
O3 -6.233 0.640 1.971 0.0201 0.0824 -0.0265
C4 -4.444 3.633 -1.146 -0.0151 -0.0496 -0.0192
C5 -1.543 3.298 -0.691 -0.0887 0.0621 0.0024
O6 -0.733 5.248 0.196 0.0462 -0.0073 0.0066
C7 -0.493 0.854 -1.142 -0.0037 -0.0579 0.0459
C8 2.013 0.560 0.201 0.0453 0.0204 -0.0704
O9 3.813 2.331 -1.018 -0.0284 0.0232 0.0230
C10 3.180 -1.956 -0.341 -0.0515 -0.0356 0.0750
C11 2.227 -3.912 1.215 -0.0056 -0.0698 0.0340
C12 3.174 -6.583 1.039 0.0273 0.1787 -0.0985
C13 4.885 -6.816 -1.033 -0.0159 -0.0823 0.0784
F14 5.845 -9.218 -1.137 0.0002 0.0022 -0.0143
C15 5.987 -5.016 -2.347 0.0078 0.0481 -0.0184
C16 5.039 -2.603 -1.904 0.0490 0.0712 -0.0732
H17 -4.886 6.337 3.221 -0.0018 -0.0113 -0.0038
H18 -7.829 6.180 2.029 -0.0159 0.0068 -0.0103
H19 -7.181 4.395 4.802 0.0055 0.0029 -0.0196
H20 -5.000 5.453 -1.922 0.0099 0.0053 0.0101
H21 -5.121 2.238 -2.572 0.0040 0.0042 0.0108
H22 -0.437 0.429 -3.100 0.0062 -0.0018 -0.0206
H23 -1.858 -0.694 -0.305 0.0178 0.0326 -0.0143
H24 1.858 0.991 2.150 -0.0012 0.0000 0.0202
H25 3.134 4.050 -0.643 0.0112 -0.0260 -0.0055
H26 0.775 -3.609 2.822 0.0244 0.0017 -0.0319
H27 2.366 -7.965 1.917 -0.0401 -0.0832 0.0546
H28 7.567 -5.282 -3.590 -0.0003 -0.0055 -0.0028
H29 5.801 -0.824 -3.012 -0.0081 -0.0442 0.0198